Reaction enthalpies from bond strengths, computed (gas phase, 298.15 K, bond dissociation enthalpies in kJ/mol, from a machine-learned potential, ±2 kJ/mol):

c1nnc2scnc2n1 + ClCl -> Cl + Clc1nc2ncnnc2s1; broken H-C in c1nnc2scnc2n1 460, Cl-Cl in ClCl 242; formed H-Cl in Cl 431, C-Cl in Clc1nc2ncnnc2s1 386; ΔH 702 - 817 = -115 kJ/mol